# Computed effects of one substituent (isolated molecules, 298.15 K, machine-learned potential, ±0.5 kcal/mol)

## Bond dissociation enthalpy

substituent                molecule                     product                              bond dissociation enthalpy (kcal/mol)
isopropyl                  CC(C)c1ccccc1                CC(C)c1[c]cccc1 + [H]                111.9
4-methylphenyl             Cc1ccc(-c2ccccc2)cc1         Cc1ccc(-c2[c]cccc2)cc1 + [H]         112.4
4-(trifluoromethyl)phenyl  FC(F)(F)c1ccc(-c2ccccc2)cc1  FC(F)(F)c1ccc(-c2[c]cccc2)cc1 + [H]  112.6
azidocarbonyl              [N-]=[N+]=NC(=O)c1ccccc1     [N-]=[N+]=NC(=O)c1[c]cccc1 + [H]     113.6
phosphonooxy               O=P(O)(O)Oc1ccccc1           O=P(O)(O)Oc1[c]cccc1 + [H]           115.1

## Exchange of bromine for amino with N

substituent  molecule             product                  reaction enthalpy (kcal/mol)
chloro       N#CCC(Br)CCl         N#CCC(N)CCl + Br         1.4
hydroxy      N#CCC(Br)CO          N#CCC(N)CO + Br          1.7
H            CC(Br)CC#N           CC(N)CC#N + Br           2.6
methyl       CCC(Br)CC#N          CCC(N)CC#N + Br          3.2
benzyl       N#CCC(Br)CCc1ccccc1  N#CCC(N)CCc1ccccc1 + Br  3.5

## Loss of hydrogen from the alcohol

substituent     molecule            product                       reaction enthalpy (kcal/mol)
mercapto        OC(CS)CCl           O=C(CS)CCl + [H][H]           19.5
acetoxy         CC(=O)OCC(O)CCl     CC(=O)OCC(=O)CCl + [H][H]     19.7
acetyl          CC(=O)CC(O)CCl      CC(=O)CC(=O)CCl + [H][H]      19.8
methylsulfonyl  CS(=O)(=O)CC(O)CCl  CS(=O)(=O)CC(=O)CCl + [H][H]  20.2
chloro          OC(CCl)CCl          O=C(CCl)CCl + [H][H]          21.3